Geometry of CC[C@H]1CCC(=O)[C@@H](Br)C1, C8H13BrO, computed (gas phase, Å, at the energy minimum)

Rotational constants (GHz): 1.363, 0.573, 0.421

23
C8H13BrO
C -1.3475 -2.4825 -0.6769
C -1.0178 -1.0960 -1.2133
C 0.0445 -0.3515 -0.4085
C 0.4423 0.9464 -1.1038
C 1.5123 1.7102 -0.3200
C 1.0513 1.9660 1.0977
O 0.9917 3.0673 1.5837
C 0.6373 0.6894 1.8146
Br 0.0328 1.0385 3.6157
C -0.4310 -0.0514 1.0142
H -2.0399 -2.9996 -1.3388
H -1.8093 -2.4371 0.3081
H -0.4458 -3.0908 -0.5965
H -1.9245 -0.4850 -1.2471
H -0.6667 -1.1834 -2.2442
H 0.9338 -0.9917 -0.3438
H 0.8061 0.7363 -2.1105
H -0.4450 1.5775 -1.2112
H 2.4256 1.1096 -0.2796
H 1.7505 2.6686 -0.7759
H 1.5211 0.0589 1.9185
H -0.6891 -0.9662 1.5443
H -1.3327 0.5668 0.9733